**Computed conformers (isolated molecules, atoms numbered as in the SMILES, hydrogens last, machine-learned potential, ±0.4 kJ/mol)**

**O=C(CCn1cnnn1)N[C@@H]1CC[C@H]2C[C@@H]([N+](=O)[O-])[C@@H]2NC1**

| conformer | shape | energy above the lowest (kJ/mol) |
| --- | --- | --- |
| 1 | O1-C2-C3-C4 -67°; C2-C3-C4-N5 -65°; C3-C4-N5-C6 136°; O1-C2-N10-C11 8°; C2-N10-C11-C12 -166° | 0.00 |
| 2 | O1-C2-C3-C4 45°; C2-C3-C4-N5 61°; C3-C4-N5-C6 -95°; O1-C2-N10-C11 -3°; C2-N10-C11-C12 -161° | 9.62 |
| 3 | O1-C2-C3-C4 143°; C2-C3-C4-N5 92°; C3-C4-N5-C6 104°; O1-C2-N10-C11 6°; C2-N10-C11-C12 -155°; hydrogen bond N10-H···N9 2.04 Å | 20.12 |
| 4 | O1-C2-C3-C4 38°; C2-C3-C4-N5 63°; C3-C4-N5-C6 -100°; O1-C2-N10-C11 -4°; C2-N10-C11-C12 146°; hydrogen bond N21-H···O1 2.20 Å | 24.56 |
| 5 | O1-C2-C3-C4 -26°; C2-C3-C4-N5 173°; C3-C4-N5-C6 -114°; O1-C2-N10-C11 -3°; C2-N10-C11-C12 -75° | 31.46 |

**OC[C@@H](NC[C@@H]1CCCOC1)[C@@H](O)Oc1[nH]c(F)nc1Cl**

| conformer | shape | energy above the lowest (kJ/mol) |
| --- | --- | --- |
| 1 | H22-O1-C2-C3 155°; O1-C2-C3-N4 176°; C2-C3-N4-C5 -80°; C3-N4-C5-C6 -85°; N4-C5-C6-C7 -66°; C5 on C6 axial; hydrogen bond O13-H···N4 2.08 Å | 0.00 |
| 2 | H22-O1-C2-C3 -56°; O1-C2-C3-N4 -68°; C2-C3-N4-C5 43°; C3-N4-C5-C6 69°; N4-C5-C6-C7 179°; C5 on C6 equatorial; hydrogen bond N16-H···O10 1.80 Å | 1.46 |
| 3 | H22-O1-C2-C3 -33°; O1-C2-C3-N4 49°; C2-C3-N4-C5 75°; C3-N4-C5-C6 -167°; N4-C5-C6-C7 60°; C5 on C6 equatorial; hydrogen bond O1-H···N4 2.13 Å | 10.32 |
| 4 | H22-O1-C2-C3 -77°; O1-C2-C3-N4 175°; C2-C3-N4-C5 -75°; C3-N4-C5-C6 -171°; N4-C5-C6-C7 -64°; C5 on C6 equatorial; hydrogen bond N16-H···N4 2.00 Å | 14.75 |
| 5 | H22-O1-C2-C3 178°; O1-C2-C3-N4 58°; C2-C3-N4-C5 -159°; C3-N4-C5-C6 94°; N4-C5-C6-C7 -59°; C5 on C6 axial; hydrogen bond N4-H···O1 2.21 Å; hydrogen bond O13-H···N4 2.05 Å | 25.40 |

**OC[C@@H](NC[C@H]1CCCOC1)[C@@H](O)Oc1[nH]c(F)nc1Cl**

| conformer | shape | energy above the lowest (kJ/mol) |
| --- | --- | --- |
| 1 | H22-O1-C2-C3 -179°; O1-C2-C3-N4 61°; C2-C3-N4-C5 41°; C3-N4-C5-C6 171°; N4-C5-C6-C7 62°; C5 on C6 equatorial; hydrogen bond O13-H···N4 1.94 Å; hydrogen bond N16-H···O13 2.28 Å | 0.00 |
| 2 | H22-O1-C2-C3 -41°; O1-C2-C3-N4 57°; C2-C3-N4-C5 78°; C3-N4-C5-C6 -168°; N4-C5-C6-C7 -60°; C5 on C6 equatorial; hydrogen bond O1-H···N4 2.24 Å | 27.67 |
| 3 | H22-O1-C2-C3 39°; O1-C2-C3-N4 -52°; C2-C3-N4-C5 -79°; C3-N4-C5-C6 -179°; N4-C5-C6-C7 -179°; hydrogen bond O1-H···N4 2.17 Å | 28.70 |
| 4 | H22-O1-C2-C3 172°; O1-C2-C3-N4 174°; C2-C3-N4-C5 -68°; C3-N4-C5-C6 -157°; N4-C5-C6-C7 -59°; C5 on C6 equatorial | 32.19 |
| 5 | H22-O1-C2-C3 -173°; O1-C2-C3-N4 72°; C2-C3-N4-C5 71°; C3-N4-C5-C6 -163°; N4-C5-C6-C7 173°; C5 on C6 equatorial | 34.67 |